## Bond lengths and angles of Oc1ccccc1/C=C/c1nncn1C(F)F, computed (isolated molecules, atoms numbered as in the SMILES, hydrogens last)

bond: length (Å)
O1-C2: 1.366
C2:C3: 1.390
C3:C4: 1.388
C4:C5: 1.391
C5:C6: 1.387
C6:C7: 1.398
C7-C8: 1.464
C8=C9: 1.343
C9-C10: 1.450
C10:N11: 1.310
N11:N12: 1.381
N12:C13: 1.300
C13:N14: 1.372
N14-C15: 1.421
C15-F16: 1.344
C15-F17: 1.351
C7:C2: 1.400
N14:C10: 1.379

angle: value (degrees)
O1-C2-C3: 121.9
O1-C2-C7: 117.1
C3-C2-C7: 121.0
C2-C3-C4: 119.9
C3-C4-C5: 120.1
C4-C5-C6: 119.6
C5-C6-C7: 121.4
C6-C7-C8: 123.0
C6-C7-C2: 118.0
C8-C7-C2: 119.0
C7-C8-C9: 124.3
C8-C9-C10: 125.9
C9-C10-N11: 123.4
C9-C10-N14: 127.2